Geometry and vibrations (computed, isolated molecules, Å, at the energy minimum):

COC(=O)N(C)CO[C@@H]1C[C@@]2(/C=N\O)[C@H](N)[C@@H](SC)O[C@@H]12, C12H21N3O5S

42
COC(=O)N(C)CO[C@@H]1C[C@@]2(/C=N\O)[C@H](N)[C@@H](SC)O[C@@H]12
C -0.78 -1.17 -3.49
O 0.32 -1.61 -2.68
C 1.32 -0.73 -2.59
O 1.38 0.31 -3.22
N 2.30 -1.15 -1.74
C 3.47 -0.31 -1.59
C 2.06 -2.11 -0.69
O 1.97 -1.51 0.59
C 0.98 -0.52 0.70
C 0.78 -0.03 2.13
C -0.76 -0.09 1.91
C -1.61 -0.69 2.97
N -1.63 -0.37 4.21
O -0.72 0.67 4.48
C -1.36 1.19 1.27
N -2.22 2.04 2.06
C -2.10 0.62 0.05
S -2.50 1.76 -1.27
C -0.89 2.50 -1.61
O -1.28 -0.45 -0.43
C -0.51 -0.95 0.65
H -1.25 -0.30 -3.05
H -1.47 -2.00 -3.50
H -0.43 -0.94 -4.50
H 3.74 0.10 -2.56
H 3.30 0.51 -0.89
H 4.29 -0.92 -1.21
H 2.90 -2.80 -0.61
H 1.14 -2.65 -0.93
H 1.15 0.29 -0.02
H 1.19 0.94 2.41
H 1.11 -0.78 2.84
H -2.30 -1.48 2.72
H -0.80 0.76 5.43
H -0.53 1.80 0.92
H -3.04 1.52 2.38
H -1.73 2.33 2.90
H -3.08 0.24 0.36
H -0.15 1.74 -1.83
H -0.58 3.15 -0.81
H -1.03 3.10 -2.51
H -0.65 -2.02 0.76

Harmonic vibrations (cm^-1): 26, 43, 55, 68, 75, 84, 95, 100, 114, 123, 149, 159, 165, 172, 177, 196, 211, 219, 232, 241, 255, 267, 318, 360, 371, 379, 389, 405, 426, 444, 484, 524, 540, 561, 562, 628, 668, 702, 727, 780, 790, 800, 832, 850, 863, 881, 912, 924, 948, 973, 984, 994, 998, 1012, 1032, 1035, 1074, 1081, 1088, 1103, 1125, 1144, 1160, 1171, 1177, 1188, 1193, 1213, 1214, 1231, 1234, 1268, 1281, 1309, 1317, 1322, 1326, 1332, 1337, 1358, 1364, 1382, 1402, 1430, 1433, 1440, 1459, 1478, 1485, 1488, 1492, 1499, 1502, 1509, 1514, 1532, 1670, 1699, 1765, 2983, 3027, 3035, 3048, 3059, 3062, 3068, 3081, 3084, 3110, 3142, 3145, 3148, 3149, 3156, 3160, 3166, 3177, 3502, 3587, 3836
Zero-point energy: 908 kJ/mol
Entropy at 298.15 K (vibrations below 60 cm^-1 counted as 60): 660.0 J/(mol K)
Rotational constants (GHz): 0.407, 0.233, 0.175

C[C@@H]1CN[C@@H](OC(=O)[C@@H]2[C@@H]3CS[C@@H]32)[C@@H]1NC(=O)c1ccno1, C14H17N3O4S

39
C[C@@H]1CN[C@@H](OC(=O)[C@@H]2[C@@H]3CS[C@@H]32)[C@@H]1NC(=O)c1ccno1
C 2.57 -2.48 0.30
C 1.35 -2.06 1.09
C 0.32 -3.18 1.21
N -0.31 -3.13 -0.11
C -0.50 -1.77 -0.47
O -1.87 -1.36 -0.15
C -2.24 -0.18 -0.65
O -1.51 0.51 -1.33
C -3.64 0.16 -0.27
C -4.11 1.57 -0.10
C -3.03 2.57 0.27
S -2.58 1.61 1.78
C -3.96 0.66 1.10
C 0.50 -0.98 0.39
N 1.22 -0.01 -0.40
C 2.13 0.81 0.18
O 2.54 0.68 1.32
C 2.64 1.89 -0.69
C 3.57 2.85 -0.44
C 3.61 3.58 -1.66
N 2.78 3.10 -2.55
O 2.16 2.02 -1.93
H 3.28 -1.66 0.21
H 2.30 -2.83 -0.70
H 3.08 -3.30 0.81
H 1.65 -1.70 2.07
H 0.78 -4.15 1.37
H -0.39 -2.99 2.02
H -1.14 -3.70 -0.23
H -0.38 -1.60 -1.54
H -4.38 -0.53 -0.67
H -5.04 1.87 -0.55
H -2.22 2.70 -0.44
H -3.45 3.53 0.57
H -4.72 0.22 1.73
H -0.09 -0.46 1.16
H 0.76 0.33 -1.23
H 4.13 2.99 0.46
H 4.21 4.43 -1.92

Harmonic vibrations (cm^-1): 13, 25, 30, 46, 56, 71, 86, 110, 119, 158, 167, 181, 202, 219, 248, 260, 277, 298, 338, 361, 398, 403, 435, 476, 505, 550, 562, 579, 619, 638, 652, 668, 683, 697, 745, 776, 787, 801, 814, 832, 839, 864, 869, 913, 917, 927, 931, 936, 938, 960, 973, 986, 1002, 1009, 1020, 1036, 1042, 1046, 1073, 1090, 1109, 1138, 1141, 1148, 1179, 1191, 1207, 1220, 1232, 1237, 1246, 1264, 1280, 1300, 1309, 1331, 1349, 1364, 1364, 1386, 1390, 1410, 1429, 1446, 1468, 1484, 1499, 1502, 1507, 1530, 1556, 1649, 1742, 1766, 2994, 3029, 3045, 3086, 3097, 3099, 3107, 3121, 3137, 3163, 3165, 3195, 3217, 3254, 3295, 3577, 3587
Zero-point energy: 812 kJ/mol
Entropy at 298.15 K (vibrations below 60 cm^-1 counted as 60): 614.8 J/(mol K)
Rotational constants (GHz): 0.320, 0.205, 0.148

CC(=O)C(F)(F)c1nnno1, C4H3F2N3O2

14
CC(=O)C(F)(F)c1nnno1
C -1.84 0.53 1.46
C -0.58 0.65 0.66
O 0.13 1.62 0.62
C -0.21 -0.59 -0.18
F -0.17 -1.67 0.61
F -1.17 -0.78 -1.11
C 1.12 -0.42 -0.87
N 2.26 -0.84 -0.43
N 3.15 -0.40 -1.39
N 2.58 0.22 -2.31
O 1.18 0.23 -2.01
H -1.74 -0.28 2.18
H -2.03 1.46 1.97
H -2.67 0.27 0.80

Harmonic vibrations (cm^-1): 16, 54, 95, 107, 177, 233, 245, 326, 369, 422, 455, 580, 616, 657, 666, 684, 755, 925, 961, 1019, 1047, 1050, 1096, 1164, 1205, 1291, 1399, 1412, 1440, 1475, 1479, 1604, 1802, 3059, 3133, 3179
Zero-point energy: 217 kJ/mol
Entropy at 298.15 K (vibrations below 60 cm^-1 counted as 60): 417.2 J/(mol K)
Rotational constants (GHz): 2.241, 0.831, 0.778

CCOC(=O)NC[N+](=O)[O-], C4H8N2O4

18
CCOC(=O)NC[N+](=O)[O-]
C -2.41 -1.01 -0.73
C -2.32 0.16 0.22
O -1.11 0.91 -0.00
C -0.02 0.41 0.58
O 0.03 -0.56 1.29
N 1.08 1.19 0.27
C 2.35 0.67 0.55
N 2.79 -0.39 -0.46
O 2.06 -0.64 -1.41
O 3.87 -0.91 -0.23
H -3.35 -1.54 -0.57
H -2.38 -0.67 -1.76
H -1.60 -1.71 -0.55
H -2.34 -0.16 1.26
H -3.12 0.88 0.05
H 0.97 1.81 -0.51
H 3.12 1.43 0.50
H 2.37 0.16 1.50

Harmonic vibrations (cm^-1): 41, 48, 64, 98, 118, 204, 266, 328, 354, 362, 463, 537, 566, 590, 706, 714, 797, 812, 892, 894, 949, 1070, 1107, 1129, 1207, 1237, 1272, 1312, 1342, 1363, 1404, 1412, 1430, 1468, 1495, 1503, 1514, 1551, 1633, 1807, 3052, 3091, 3127, 3130, 3138, 3158, 3199, 3644
Zero-point energy: 368 kJ/mol
Entropy at 298.15 K (vibrations below 60 cm^-1 counted as 60): 427.1 J/(mol K)
Rotational constants (GHz): 2.913, 0.720, 0.662

NCc1c[nH]c(CN)n1, C5H10N4

19
NCc1c[nH]c(CN)n1
N 0.53 1.30 -3.05
C 0.68 -0.09 -2.61
C 0.22 -0.35 -1.21
C -0.77 -1.19 -0.77
N -0.80 -1.03 0.59
C 0.14 -0.12 0.92
C 0.41 0.25 2.34
N -0.80 0.07 3.14
N 0.78 0.31 -0.14
H 1.02 1.90 -2.39
H -0.45 1.56 -2.97
H 1.74 -0.34 -2.69
H 0.14 -0.73 -3.30
H -1.43 -1.85 -1.30
H -1.42 -1.46 1.26
H 1.18 -0.41 2.74
H 0.83 1.26 2.35
H -0.57 0.09 4.12
H -1.44 0.84 2.97

Harmonic vibrations (cm^-1): 63, 70, 143, 168, 242, 263, 290, 340, 432, 476, 602, 638, 676, 726, 740, 775, 872, 889, 934, 986, 1002, 1013, 1080, 1100, 1110, 1152, 1179, 1250, 1303, 1315, 1366, 1382, 1398, 1417, 1490, 1492, 1513, 1582, 1609, 1664, 1670, 3038, 3053, 3078, 3098, 3275, 3489, 3510, 3570, 3599, 3660
Zero-point energy: 429 kJ/mol
Entropy at 298.15 K (vibrations below 60 cm^-1 counted as 60): 393.5 J/(mol K)
Rotational constants (GHz): 4.340, 0.886, 0.791

N=C(CC(=O)O)C(F)F, C4H5F2NO2

14
N=C(CC(=O)O)C(F)F
N -1.58 0.98 -0.47
C -0.44 0.80 0.06
C 0.44 -0.42 0.07
C -0.07 -1.64 -0.64
O -1.12 -1.75 -1.22
O 0.82 -2.64 -0.55
C 0.13 1.98 0.81
F 1.33 2.33 0.27
F 0.38 1.64 2.10
H -1.88 0.13 -0.95
H 0.66 -0.70 1.11
H 1.42 -0.16 -0.35
H 0.44 -3.39 -1.02
H -0.54 2.84 0.78

Harmonic vibrations (cm^-1): 12, 43, 70, 160, 228, 248, 375, 445, 478, 535, 605, 624, 672, 708, 860, 924, 938, 1041, 1103, 1106, 1164, 1169, 1243, 1302, 1369, 1380, 1404, 1448, 1465, 1721, 1816, 3061, 3097, 3147, 3466, 3767
Zero-point energy: 258 kJ/mol
Entropy at 298.15 K (vibrations below 60 cm^-1 counted as 60): 396.8 J/(mol K)
Rotational constants (GHz): 3.034, 0.906, 0.801